# Calculated effects of one substituent (gas phase, 298.15 K, ±0.6 kcal/mol)

## Bond dissociation enthalpy

substituent,molecule,product,bond dissociation enthalpy (kcal/mol)
ethyl,CCC(O)CC(C)(C)C,CCC([O])CC(C)(C)C + [H],104.6
methyl,CC(O)CC(C)(C)C,CC([O])CC(C)(C)C + [H],104.6
hydroxy,CC(C)(C)CC(O)O,CC(C)(C)CC([O])O + [H],105.0
methoxy,COC(O)CC(C)(C)C,COC([O])CC(C)(C)C + [H],105.2
cyano,CC(C)(C)CC(O)C#N,CC(C)(C)CC([O])C#N + [H],107.0

substituent,molecule,product,bond dissociation enthalpy (kcal/mol)
tert-butyl,CC(C)(C)C(O)C(=O)OCCl,CC(C)(C)C([O])C(=O)OCCl + [H],108.6
amino,NC(O)C(=O)OCCl,NC([O])C(=O)OCCl + [H],109.1
phenyl,O=C(OCCl)C(O)c1ccccc1,[O]C(C(=O)OCCl)c1ccccc1 + [H],109.9
bromo,O=C(OCCl)C(O)Br,[O]C(Br)C(=O)OCCl + [H],111.9
chloro,O=C(OCCl)C(O)Cl,[O]C(Cl)C(=O)OCCl + [H],112.1

## Loss of hydrogen from the alcohol

substituent,molecule,product,reaction enthalpy (kcal/mol)
tert-butyl,CCC(O)CC(C)(C)C,CCC(=O)CC(C)(C)C + [H][H],12.0
4-methylphenyl,CCC(O)Cc1ccc(C)cc1,CCC(=O)Cc1ccc(C)cc1 + [H][H],15.0
methylthio,CCC(O)CSC,CCC(=O)CSC + [H][H],15.0
phenyl,CCC(O)Cc1ccccc1,CCC(=O)Cc1ccccc1 + [H][H],15.1
4-nitrophenyl,CCC(O)Cc1ccc([N+](=O)[O-])cc1,CCC(=O)Cc1ccc([N+](=O)[O-])cc1 + [H][H],15.2